Tautomers (calculated, gas phase, 298.15 K, ±0.7 kcal/mol)

{"tautomer_a": "COC(=O)C1C=CC=C(S(C)(=O)=O)C1=NC(C)=O", "tautomer_b": "COC(=O)c1cccc(S(C)(=O)=O)c1NC(C)=O", "delta_h_a_to_b_kcal_per_mol": -35.8, "delta_g_a_to_b_kcal_per_mol": -35.1, "b_at_equilibrium": ">99"}
{"tautomer_a": "C=C(O)Nc1c(C(=O)OC)cccc1S(C)(=O)=O", "tautomer_b": "COC(=O)c1cccc(S(C)(=O)=O)c1NC(C)=O", "delta_h_a_to_b_kcal_per_mol": -24.0, "delta_g_a_to_b_kcal_per_mol": -25.1, "b_at_equilibrium": ">99"}
{"tautomer_a": "C=C(O)N=C1C(S(C)(=O)=O)=CC=CC1C(=O)OC", "tautomer_b": "COC(=O)c1cccc(S(C)(=O)=O)c1NC(C)=O", "delta_h_a_to_b_kcal_per_mol": -52.9, "delta_g_a_to_b_kcal_per_mol": -53.1, "b_at_equilibrium": ">99"}
{"tautomer_a": "COC(O)=CCCCC(=O)O", "tautomer_b": "COC(=O)CCCCC(=O)O", "delta_h_a_to_b_kcal_per_mol": -24.9, "delta_g_a_to_b_kcal_per_mol": -25.7, "b_at_equilibrium": ">99"}
{"tautomer_a": "COC(=O)CCCC=C(O)O", "tautomer_b": "COC(=O)CCCCC(=O)O", "delta_h_a_to_b_kcal_per_mol": -22.1, "delta_g_a_to_b_kcal_per_mol": -23.5, "b_at_equilibrium": ">99"}
{"tautomer_a": "COC(O)=CCCC=C(O)O", "tautomer_b": "COC(=O)CCCCC(=O)O", "delta_h_a_to_b_kcal_per_mol": -49.6, "delta_g_a_to_b_kcal_per_mol": -50.3, "b_at_equilibrium": ">99"}
{"tautomer_a": "C=C(O)COC(=O)OCc1ccccc1", "tautomer_b": "CC(=O)COC(=O)OCc1ccccc1", "delta_h_a_to_b_kcal_per_mol": -12.5, "delta_g_a_to_b_kcal_per_mol": -12.6, "b_at_equilibrium": ">99"}
{"tautomer_a": "CC(O)=COC(=O)OCc1ccccc1", "tautomer_b": "CC(=O)COC(=O)OCc1ccccc1", "delta_h_a_to_b_kcal_per_mol": -9.8, "delta_g_a_to_b_kcal_per_mol": -9.2, "b_at_equilibrium": ">99"}
{"tautomer_a": "NCc1cccc(C(O)=CF)c1", "tautomer_b": "NCc1cccc(C(=O)CF)c1", "delta_h_a_to_b_kcal_per_mol": -8.3, "delta_g_a_to_b_kcal_per_mol": -8.5, "b_at_equilibrium": ">99"}